Computed isomers (isolated molecules, 298.15 K)

**C13H17N (±3 kJ/mol)**

isomer,ΔH relative to the lowest isomer listed (kJ/mol)
C=C(/C=C/c1ccc(C)cc1)N(C)C,13
Cc1ccc([C@H]2C[N@]2C2CCC2)cc1,76
C=CCC[C@H](C=C)c1ccc(N)cc1,0
c1ccc(C[C@H]2N[C@@H]2C2CCC2)cc1,71
C=C[C@H](C)C[C@@H](C=C)c1ccncc1,21

**C12H12F2 (±1 kJ/mol)**

isomer,ΔH relative to the lowest isomer listed (kJ/mol)
C=C(C)/C=C\c1cccc(C(F)F)c1,23
C=C(C)/C=C/c1cccc(C(F)F)c1,0

**C6H3N3O2S (±0.9 kJ/mol)**

isomer,ΔH relative to the lowest isomer listed (kJ/mol)
N#C/C=C\c1nc([N+](=O)[O-])cs1,0
N#C/C=C/c1nc([N+](=O)[O-])cs1,1

**C11H8N6O2 (±3 kJ/mol)**

isomer,ΔH relative to the lowest isomer listed (kJ/mol)
N#CO/N=C/c1ccnn1C(=O)Nc1ccncc1,246
N#Cc1cnnn1C(=O)NC(=O)Nc1ccccc1,0
C#CN(C(=O)c1cccnn1)c1ncnnc1OC,424

**C6H10FNO3 (±2 kJ/mol)**

isomer,ΔH relative to the lowest isomer listed (kJ/mol)
CC(=O)NC[C@H](F)OC(C)=O,9
O=C(O)CCC(=O)NCCF,0
CO[C@H]1CCN(C(=O)O)[C@@H]1F,61
CN(CF)C(=O)CCC(=O)O,18
COC(=O)CN(C=O)CCF,96
CC(=O)NCC(=O)OCCF,49
COC(=O)CC(=O)NCCF,49
O=CN(CCF)CCC(=O)O,46

**C10H11ClO2S (±3 kJ/mol)**

isomer,ΔH relative to the lowest isomer listed (kJ/mol)
C=C[C@H](CCl)OC(=O)Cc1cccs1,0
CS(=O)(=O)[C@H]1C[C@@H]1c1ccc(Cl)cc1,37

**C4H7NO3 (±0.8 kJ/mol)**

isomer,ΔH relative to the lowest isomer listed (kJ/mol)
CC(=O)OC/N=C/O,0
CC(=O)OC/N=C\O,1

**C5H10BrClOS (±0.8 kJ/mol)**

isomer,ΔH relative to the lowest isomer listed (kJ/mol)
C[S@](=O)CC[C@@H](Br)CCl,0
C[S@](=O)CC[C@H](Br)CCl,0